Reaction enthalpies from bond strengths (calculated, isolated molecules, 298.15 K, bond dissociation enthalpies in kcal/mol, from a machine-learned potential, ±0.5 kcal/mol):

FN1CCN(Br)CC1 + S -> SN1CCN(Br)CC1 + F; broken N-F in FN1CCN(Br)CC1 71.1, S-H in S 90.9; formed N-S in SN1CCN(Br)CC1 62.0, F-H in F 136.3; ΔH 162.0 - 198.3 = -36.3 kcal/mol

C#CCC1CN1C=O + BrBr -> C#CCBr + O=CN1CC1Br; broken C-C in C#CCC1CN1C=O 85.7, Br-Br in BrBr 46.0; formed C-Br in C#CCBr 56.5, C-Br in O=CN1CC1Br 74.0; ΔH 131.7 - 130.5 = 1.2 kcal/mol

N#CCC=CCBr + CCl -> CBr + N#CCC=CCCl; broken Br-C in N#CCC=CCBr 56.2, C-Cl in CCl 83.6; formed Br-C in CBr 70.2, C-Cl in N#CCC=CCCl 69.6; ΔH 139.8 - 139.8 = 0.0 kcal/mol

C#CCCC=C + C -> C=CCCC + C#C; broken C-C in C#CCCC=C 125.2, C-H in C 104.7; formed C-C in C=CCCC 89.7, C-H in C#C 133.2; ΔH 229.9 - 222.9 = 7.0 kcal/mol

C=CCC(=C)C1CO1 + Cl -> C=CC(Cl)C(=C)C1CO1 + [H][H]; broken C-H in C=CCC(=C)C1CO1 77.3, Cl-H in Cl 103.0; formed C-Cl in C=CC(Cl)C(=C)C1CO1 61.0, H-H in [H][H] 104.1; ΔH 180.3 - 165.1 = 15.2 kcal/mol